# Conformers, computed (isolated molecules, atoms numbered as in the SMILES, hydrogens last, ±0.1 kcal/mol)

## CS[C@@H]1CC[C@H]([C@@H]2CO2)C1=O

conformer: shape | relative energy (kcal/mol)
1: C1-S2-C3-C4 180°; C5-C6-C7-C8 154° | 0.00
2: C1-S2-C3-C4 177°; C5-C6-C7-C8 32° | 0.58
3: C1-S2-C3-C4 73°; C5-C6-C7-C8 41° | 2.29
4: C1-S2-C3-C4 -175°; C5-C6-C7-C8 149° | 2.56
5: C1-S2-C3-C4 -169°; C5-C6-C7-C8 45° | 2.62

## CS[C@@H]1CC[C@@H](C=O)C1=O

1: C1-S2-C3-C4 -179°; C5-C6-C7-O8 -3° | 0.00
2: C1-S2-C3-C4 -169°; C5-C6-C7-O8 -5° | 2.32
3: C1-S2-C3-C4 72°; C5-C6-C7-O8 -5° | 3.07
4: C1-S2-C3-C4 -70°; C5-C6-C7-O8 -3° | 3.24

## CS[C@@H]1CC[C@H](C=O)C1=O

1: C1-S2-C3-C4 -179°; C5-C6-C7-O8 12° | 0.00
2: C1-S2-C3-C4 -170°; C5-C6-C7-O8 5° | 1.84
3: C1-S2-C3-C4 72°; C5-C6-C7-O8 1° | 2.06
4: C1-S2-C3-C4 167°; C5-C6-C7-O8 -113° | 3.12
5: C1-S2-C3-C4 -61°; C5-C6-C7-O8 7° | 3.22

## CS[C@@H]1CC[C@H](Cc2ccccc2)C1=O

1: C1-S2-C3-C4 178°; C5-C6-C7-C8 -61°; C6-C7-C8-C9 89° | 0.00
2: C1-S2-C3-C4 -180°; C5-C6-C7-C8 66°; C6-C7-C8-C9 -101° | 0.52
3: C1-S2-C3-C4 -167°; C5-C6-C7-C8 -51°; C6-C7-C8-C9 96° | 2.31
4: C1-S2-C3-C4 70°; C5-C6-C7-C8 -54°; C6-C7-C8-C9 90° | 2.96

## CS[C@@H]1CC[C@H](F)C1=O

conformer: shape; relative energy (kcal/mol)
1: C1-S2-C3-C4 177°; 0.00
2: C1-S2-C3-C4 74°; 1.78
3: C1-S2-C3-C4 -172°; 1.81
4: C1-S2-C3-C4 -72°; 2.85
5: C1-S2-C3-C4 65°; 2.88

## CS[C@@H]1CC[C@@H](N)C1=O

conformer: shape | relative energy (kcal/mol)
1: C1-S2-C3-C4 179°; C5-C6-N7-H19 -72° | 0.00
2: C1-S2-C3-C4 -173°; C5-C6-N7-H19 -93° | 0.27
3: C1-S2-C3-C4 -175°; C5-C6-N7-H19 62° | 0.40
4: C1-S2-C3-C4 179°; C5-C6-N7-H19 169° | 0.80
5: C1-S2-C3-C4 74°; C5-C6-N7-H19 155° | 1.59